Computed enthalpies of homolysis (gas phase, 298.15 K, machine-learned potential, ±0.02 eV)

CS(=O)(=O)CC=CF

| bond | radicals formed | enthalpy of homolysis (eV) |
| --- | --- | --- |
| C-S | C[S](=O)=O + [CH2]C=CF | 2.512 |
| C-S | methyl radical, [CH3] + O=[S](=O)CC=CF | 3.156 |
| C-H | CS(=O)(=O)[CH]C=CF + hydrogen atom, [H] | 3.811 |
| C-H | [CH2]S(=O)(=O)CC=CF + hydrogen atom, [H] | 4.537 |
| C-C | [CH2]S(C)(=O)=O + [CH]=CF | 4.687 |
| C-H | CS(=O)(=O)C[C]=CF + hydrogen atom, [H] | 4.920 |
| C-H | CS(=O)(=O)CC=[C]F + hydrogen atom, [H] | 4.943 |
| C-F | [CH]=CCS(C)(=O)=O + fluorine atom, [F] | 5.395 |

CS(=O)(=O)CC=CN

| bond | radicals formed | enthalpy of homolysis (eV) |
| --- | --- | --- |
| C-S | C[S](=O)=O + [CH2]C=CN | 2.566 |
| C-S | methyl radical, [CH3] + NC=CC[S](=O)=O | 3.059 |
| C-H | CS(=O)(=O)[CH]C=CN + hydrogen atom, [H] | 3.651 |
| N-H | CS(=O)(=O)CC=C[NH] + hydrogen atom, [H] | 3.886 |
| C-H | [CH2]S(=O)(=O)CC=CN + hydrogen atom, [H] | 4.537 |
| C-N | [CH]=CCS(C)(=O)=O + amino radical, [NH2] | 4.610 |
| C-H | CS(=O)(=O)CC=[C]N + hydrogen atom, [H] | 4.623 |
| C-C | [CH2]S(C)(=O)=O + [CH]=CN | 4.754 |
| C-H | CS(=O)(=O)C[C]=CN + hydrogen atom, [H] | 4.891 |

CS(=O)(=O)CC=CO

| bond | radicals formed | enthalpy of homolysis (eV) |
| --- | --- | --- |
| C-S | C[S](=O)=O + [CH2]C=CO | 2.626 |
| C-S | methyl radical, [CH3] + O=[S](=O)CC=CO | 3.157 |
| C-H | CS(=O)(=O)[CH]C=CO + hydrogen atom, [H] | 3.691 |
| O-H | CS(=O)(=O)CC=C[O] + hydrogen atom, [H] | 3.751 |
| C-H | [CH2]S(=O)(=O)CC=CO + hydrogen atom, [H] | 4.545 |
| C-H | CS(=O)(=O)CC=[C]O + hydrogen atom, [H] | 4.724 |
| C-C | [CH2]S(C)(=O)=O + [CH]=CO | 4.757 |
| C-H | CS(=O)(=O)C[C]=CO + hydrogen atom, [H] | 4.859 |
| C-O | [CH]=CCS(C)(=O)=O + hydroxyl radical, [OH] | 4.929 |